Bonds broken and formed (computed, gas phase, 298.15 K, bond dissociation enthalpies in kcal/mol, from a machine-learned potential, ±0.6 kcal/mol)

COCNC(=O)C(N)N(C)C + ammonia (N) → CN(C)C(N)C(N)=O + COCN: ΔH 3.6 kcal/mol
  broken: C-N in COCNC(=O)C(N)N(C)C 100.7, N-H in ammonia (N) 107.2
  formed: C-N in CN(C)C(N)C(N)=O 102.0, N-H in COCN 102.3

CNc1cccc(C(=O)c2ccc3cnsc3c2)c1 + chloromethane (CCl) → CNc1cccc(C(C)=O)c1 + Clc1ccc2cnsc2c1: ΔH -0.6 kcal/mol
  broken: C-C in CNc1cccc(C(=O)c2ccc3cnsc3c2)c1 97.2, C-Cl in chloromethane (CCl) 83.6
  formed: C-C in CNc1cccc(C(C)=O)c1 84.8, C-Cl in Clc1ccc2cnsc2c1 96.6

CC(C)c1c[nH]c(Cc2ccccc2)n1 + hydrogen sulfide (S) → CC(C)c1c[nH]c(S)n1 + toluene (Cc1ccccc1): ΔH 7.7 kcal/mol
  broken: C-C in CC(C)c1c[nH]c(Cc2ccccc2)n1 97.6, S-H in hydrogen sulfide (S) 90.9
  formed: C-S in CC(C)c1c[nH]c(S)n1 91.3, C-H in toluene (Cc1ccccc1) 89.5